Computed conformers of Cc1ccc2nn(/C=N/O)nc2c1 (gas phase, atoms numbered as in the SMILES, hydrogens last, from a machine-learned potential, ±0.1 kcal/mol)

conformer: shape, relative energy (kcal/mol)
1: N6-N7-C8-N9 1°; C8-N9-O10-H20 -180°, 0.00
2: N6-N7-C8-N9 -178°; C8-N9-O10-H20 -180°, 0.01